## Conformers of CC(C)(C)OB(O)[C@@H]1CCO[C@@H]1O (computed, gas phase, atoms numbered as in the SMILES, hydrogens last, machine-learned potential, ±0.4 kJ/mol)

conformer: shape, ΔE (kJ/mol)
1: C1-C2-O5-B6 63°; C2-O5-B6-O7 -2°; O5-B6-O7-H23 -180°; O5-B6-C8-C9 -87°; O11-C12-O13-H30 51°; hydrogen bond O7-H···O13 1.87 Å, 0.0
2: C1-C2-O5-B6 -59°; C2-O5-B6-O7 -5°; O5-B6-O7-H23 178°; O5-B6-C8-C9 -4°; O11-C12-O13-H30 51°, 17.5